## Conformers, computed (gas phase, atoms numbered as in the SMILES, hydrogens last, ±0.1 kcal/mol)

### Nc1ccc(NC(=O)N[C@]23CCCNCS[C@H]2CCSC3)cc1Br

{"conformer": "1", "shape": "H25-N1-C2-C3 160°; C4-C5-N6-C7 -158°; C5-N6-C7-O8 -7°; N6-C7-N9-C10 171°; C7-N9-C10-C11 71°; N9 on C10 axial; C11 on C10 equatorial; S16 on C17 axial", "energy_above_the_lowest_kcal_per_mol": 0.00}
{"conformer": "2", "shape": "H25-N1-C2-C3 -26°; C4-C5-N6-C7 83°; C5-N6-C7-O8 164°; N6-C7-N9-C10 165°; C7-N9-C10-C11 -49°", "energy_above_the_lowest_kcal_per_mol": 6.63}
{"conformer": "3", "shape": "H25-N1-C2-C3 160°; C4-C5-N6-C7 -152°; C5-N6-C7-O8 -5°; N6-C7-N9-C10 169°; C7-N9-C10-C11 -50°", "energy_above_the_lowest_kcal_per_mol": 7.75}
{"conformer": "4", "shape": "H25-N1-C2-C3 159°; C4-C5-N6-C7 6°; C5-N6-C7-O8 -10°; N6-C7-N9-C10 -69°; C7-N9-C10-C11 -62°; N9 on C10 axial; C11 on C10 equatorial; S16 on C17 axial", "energy_above_the_lowest_kcal_per_mol": 8.48}
{"conformer": "5", "shape": "H25-N1-C2-C3 -159°; C4-C5-N6-C7 0°; C5-N6-C7-O8 -4°; N6-C7-N9-C10 174°; C7-N9-C10-C11 66°", "energy_above_the_lowest_kcal_per_mol": 8.79}

### CC#C/C=C\C=N/c1ccc(C(F)(F)F)cc1

{"conformer": "1", "shape": "C4-C5-C6-N7 -178°; C6-N7-C8-C9 70°; C10-C11-C12-F13 36°", "energy_above_the_lowest_kcal_per_mol": 0.00}
{"conformer": "2", "shape": "C4-C5-C6-N7 -178°; C6-N7-C8-C9 70°; C10-C11-C12-F13 -18°", "energy_above_the_lowest_kcal_per_mol": 0.00}
{"conformer": "3", "shape": "C4-C5-C6-N7 -177°; C6-N7-C8-C9 70°; C10-C11-C12-F13 40°", "energy_above_the_lowest_kcal_per_mol": 0.01}
{"conformer": "4", "shape": "C4-C5-C6-N7 -179°; C6-N7-C8-C9 -114°; C10-C11-C12-F13 62°", "energy_above_the_lowest_kcal_per_mol": 0.01}
{"conformer": "5", "shape": "C4-C5-C6-N7 -180°; C6-N7-C8-C9 -92°; C10-C11-C12-F13 -31°", "energy_above_the_lowest_kcal_per_mol": 0.04}

### CN(C)[C@H](CC(N)=O)C(=O)NCC(F)(F)F

{"conformer": "1", "shape": "C1-N2-C4-C5 52°; N2-C4-C5-C6 145°; C4-C5-C6-N7 87°; C5-C6-N7-H26 -171°; N2-C4-C9-O10 150°; hydrogen bond N7-H···O10 2.05 Å", "energy_above_the_lowest_kcal_per_mol": 0.00}
{"conformer": "2", "shape": "C1-N2-C4-C5 -69°; N2-C4-C5-C6 -63°; C4-C5-C6-N7 -67°; C5-C6-N7-H26 -177°; N2-C4-C9-O10 158°; hydrogen bond N7-H···O10 2.02 Å; hydrogen bond N11-H···N2 2.13 Å", "energy_above_the_lowest_kcal_per_mol": 0.86}
{"conformer": "3", "shape": "C1-N2-C4-C5 57°; N2-C4-C5-C6 156°; C4-C5-C6-N7 164°; C5-C6-N7-H26 -178°; N2-C4-C9-O10 29°; hydrogen bond N11-H···O8 2.04 Å", "energy_above_the_lowest_kcal_per_mol": 3.22}
{"conformer": "4", "shape": "C1-N2-C4-C5 -169°; N2-C4-C5-C6 171°; C4-C5-C6-N7 4°; C5-C6-N7-H26 22°; N2-C4-C9-O10 -147°; hydrogen bond N7-H···O10 1.92 Å", "energy_above_the_lowest_kcal_per_mol": 3.23}
{"conformer": "5", "shape": "C1-N2-C4-C5 59°; N2-C4-C5-C6 149°; C4-C5-C6-N7 -178°; C5-C6-N7-H26 -4°; N2-C4-C9-O10 23°; hydrogen bond N11-H···O8 1.96 Å", "energy_above_the_lowest_kcal_per_mol": 3.25}